**Proton affinities of O=C(O)CBr, computed (isolated molecules, 298.15 K, ±0.4 kcal/mol)**

ion formed: atom, proton affinity (kcal/mol)
- OC(=[OH+])CBr: O, 187.6